# Deprotonation enthalpies, computed (gas phase, 298.15 K, ±0.5 kcal/mol)

## O=C(O)Cc1cc(CCl)no1

{"ion_formed": "O=C([O-])Cc1cc(CCl)no1", "atom": "O", "deprotonation_enthalpy_kcal_per_mol": 332.1}
{"ion_formed": "O=C(O)[CH-]c1cc(CCl)no1", "atom": "C", "deprotonation_enthalpy_kcal_per_mol": 336.7}

## O=C(O)Cc1ccno1

{"ion_formed": "O=C([O-])Cc1ccno1", "atom": "O", "deprotonation_enthalpy_kcal_per_mol": 332.9}
{"ion_formed": "O=C(O)[CH-]c1ccno1", "atom": "C", "deprotonation_enthalpy_kcal_per_mol": 339.1}